Acidities, computed (gas phase, 298.15 K, from a machine-learned potential, ±0.4 kcal/mol)

CC(=O)OC(C)=[N+]=[N-]:

{"ion_formed": "[CH2-]C(=O)OC(C)=[N+]=[N-]", "atom": "C", "deprotonation_enthalpy_kcal_per_mol": 360.6}

CC(=[N+]=[N-])B(O)O:

{"ion_formed": "CC(=[N+]=[N-])B([O-])O", "atom": "O", "deprotonation_enthalpy_kcal_per_mol": 348.8}

CC(=[N+]=[N-])C(=O)O:

{"ion_formed": "CC(=[N+]=[N-])C(=O)[O-]", "atom": "O", "deprotonation_enthalpy_kcal_per_mol": 338.4}